**Enthalpies of homolysis, calculated (isolated molecules, 298.15 K, ±0.02 eV)**

NCN1CCC(Cc2ccccc2)CC1=O:

bond: radicals formed, enthalpy of homolysis (eV)
C-N: [NH2] + [CH2]N1CCC(Cc2ccccc2)CC1=O, 3.556
C-N: [CH2]N + O=C1CC(Cc2ccccc2)CC[N]1, 3.858
C-C: NCN1CC[CH]CC1=O + [CH2]c1ccccc1, 3.351
C-C: [CH2]C1CCN(CN)C(=O)C1 + [c]1ccccc1, 4.497
N-H: [NH]CN1CCC(Cc2ccccc2)CC1=O + [H], 4.401
C-H: N[CH]N1CCC(Cc2ccccc2)CC1=O + [H], 3.987
C-H: NCN1[CH]CC(Cc2ccccc2)CC1=O + [H], 3.901
C-H: NCN1C[CH]C(Cc2ccccc2)CC1=O + [H], 4.338
C-H: NCN1CC[C](Cc2ccccc2)CC1=O + [H], 4.217
C-H: NCN1CCC([CH]c2ccccc2)CC1=O + [H], 3.845
C-H: NCN1CCC(Cc2[c]cccc2)CC1=O + [H], 4.870
C-H: NCN1CCC(Cc2c[c]ccc2)CC1=O + [H], 4.862
C-H: NCN1CCC(Cc2cc[c]cc2)CC1=O + [H], 4.881
C-H: NCN1CCC(Cc2ccccc2)[CH]C1=O + [H], 4.074

NCN1CCC(N)CC1=O:

C-N: [NH2] + [CH2]N1CCC(N)CC1=O, 3.574
C-N: [CH2]N + NC1CC[N]C(=O)C1, 3.860
C-N: NCN1CC[CH]CC1=O + [NH2], 3.754
N-H: [NH]CN1CCC(N)CC1=O + [H], 4.401
C-H: N[CH]N1CCC(N)CC1=O + [H], 3.972
C-H: NCN1[CH]CC(N)CC1=O + [H], 3.918
C-H: NCN1C[CH]C(N)CC1=O + [H], 4.355
C-H: NCN1CC[C](N)CC1=O + [H], 3.955
N-H: [NH]C1CCN(CN)C(=O)C1 + [H], 4.376
C-H: NCN1CCC(N)[CH]C1=O + [H], 4.112

NCN1CCC(O)CC1=O:

C-N: [NH2] + [CH2]N1CCC(O)CC1=O, 3.588
C-N: [CH2]N + O=C1CC(O)CC[N]1, 3.876
C-O: NCN1CC[CH]CC1=O + [OH], 4.163
N-H: [NH]CN1CCC(O)CC1=O + [H], 4.434
C-H: N[CH]N1CCC(O)CC1=O + [H], 4.120
C-H: NCN1[CH]CC(O)CC1=O + [H], 3.951
C-H: NCN1C[CH]C(O)CC1=O + [H], 4.390
C-H: NCN1CC[C](O)CC1=O + [H], 4.156
O-H: NCN1CCC([O])CC1=O + [H], 4.662
C-H: NCN1CCC(O)[CH]C1=O + [H], 4.146